**Acidities of N#CC1CCCC1C#N (calculated, isolated molecules, 298.15 K, machine-learned potential, ±2 kJ/mol)**

ion formed,atom,deprotonation enthalpy (kJ/mol)
N#C[C-]1CCCC1C#N,C,1512.5